Heats of reaction, computed (gas phase, 298.15 K, from a machine-learned potential, ±0.6 kcal/mol)

| reaction | type | heat of reaction (kcal/mol) |
| --- | --- | --- |
| N#Cc1ccccc1Br + C = C#N + Cc1ccccc1Br | exchange of groups with methane | 5.8 |
| N#Cc1ccccc1Br + O[N+](=O)[O-] = N#Cc1cccc([N+](=O)[O-])c1Br + O | nitration of the aromatic ring with nitric acid | -20.5 |
| N#Cc1ccccc1Br + O = NC(=O)c1ccccc1Br | addition of water to the C≡N bond | -16.7 |
| N#Cc1ccccc1Br + Cl = N#Cc1ccccc1Cl + Br | exchange of bromine for chlorine | 1.0 |
| N#Cc1ccccc1Br + ClCl = N#Cc1ccc(Cl)cc1Br + Cl | chlorination of the aromatic ring | -28.1 |
| N#Cc1ccccc1Br + O[N+](=O)[O-] = N#Cc1c(Br)cccc1[N+](=O)[O-] + O | nitration of the aromatic ring with nitric acid | -21.8 |
| N#Cc1ccccc1Br + ClCl = N#Cc1cccc(Cl)c1Br + Cl | chlorination of the aromatic ring | -26.3 |